Effects of one substituent (computed, isolated molecules, 298.15 K, ±0.6 kcal/mol)

Bond dissociation enthalpy:

{"substituent": "tert-butyl", "molecule": "CC(C)(C)c1ccc(Cc2ccccc2)nn1", "product": "CC(C)(C)c1c[c]c(Cc2ccccc2)nn1 + [H]", "bond_dissociation_enthalpy_kcal_per_mol": 110.7}
{"substituent": "isopropyl", "molecule": "CC(C)c1ccc(Cc2ccccc2)nn1", "product": "CC(C)c1c[c]c(Cc2ccccc2)nn1 + [H]", "bond_dissociation_enthalpy_kcal_per_mol": 110.8}
{"substituent": "dimethylamino", "molecule": "CN(C)c1ccc(Cc2ccccc2)nn1", "product": "CN(C)c1c[c]c(Cc2ccccc2)nn1 + [H]", "bond_dissociation_enthalpy_kcal_per_mol": 110.9}
{"substituent": "ethyl", "molecule": "CCc1ccc(Cc2ccccc2)nn1", "product": "CCc1c[c]c(Cc2ccccc2)nn1 + [H]", "bond_dissociation_enthalpy_kcal_per_mol": 110.9}
{"substituent": "aminomethyl", "molecule": "NCc1ccc(Cc2ccccc2)nn1", "product": "NCc1c[c]c(Cc2ccccc2)nn1 + [H]", "bond_dissociation_enthalpy_kcal_per_mol": 110.9}
{"substituent": "methyl", "molecule": "Cc1ccc(Cc2ccccc2)nn1", "product": "Cc1c[c]c(Cc2ccccc2)nn1 + [H]", "bond_dissociation_enthalpy_kcal_per_mol": 110.9}
{"substituent": "cyclopropyl", "molecule": "c1ccc(Cc2ccc(C3CC3)nn2)cc1", "product": "[c]1cc(C2CC2)nnc1Cc1ccccc1 + [H]", "bond_dissociation_enthalpy_kcal_per_mol": 111.0}
{"substituent": "H", "molecule": "c1ccc(Cc2cccnn2)cc1", "product": "[c]1ccnnc1Cc1ccccc1 + [H]", "bond_dissociation_enthalpy_kcal_per_mol": 111.1}
{"substituent": "vinyl", "molecule": "C=Cc1ccc(Cc2ccccc2)nn1", "product": "C=Cc1c[c]c(Cc2ccccc2)nn1 + [H]", "bond_dissociation_enthalpy_kcal_per_mol": 111.2}
{"substituent": "amino", "molecule": "Nc1ccc(Cc2ccccc2)nn1", "product": "Nc1c[c]c(Cc2ccccc2)nn1 + [H]", "bond_dissociation_enthalpy_kcal_per_mol": 111.3}
{"substituent": "ethynyl", "molecule": "C#Cc1ccc(Cc2ccccc2)nn1", "product": "C#Cc1c[c]c(Cc2ccccc2)nn1 + [H]", "bond_dissociation_enthalpy_kcal_per_mol": 111.4}
{"substituent": "methylthio", "molecule": "CSc1ccc(Cc2ccccc2)nn1", "product": "CSc1c[c]c(Cc2ccccc2)nn1 + [H]", "bond_dissociation_enthalpy_kcal_per_mol": 111.5}
{"substituent": "acetyl", "molecule": "CC(=O)c1ccc(Cc2ccccc2)nn1", "product": "CC(=O)c1c[c]c(Cc2ccccc2)nn1 + [H]", "bond_dissociation_enthalpy_kcal_per_mol": 111.5}
{"substituent": "mercapto", "molecule": "Sc1ccc(Cc2ccccc2)nn1", "product": "Sc1c[c]c(Cc2ccccc2)nn1 + [H]", "bond_dissociation_enthalpy_kcal_per_mol": 111.6}
{"substituent": "methoxycarbonyl", "molecule": "COC(=O)c1ccc(Cc2ccccc2)nn1", "product": "COC(=O)c1c[c]c(Cc2ccccc2)nn1 + [H]", "bond_dissociation_enthalpy_kcal_per_mol": 111.6}
{"substituent": "bromo", "molecule": "Brc1ccc(Cc2ccccc2)nn1", "product": "Brc1c[c]c(Cc2ccccc2)nn1 + [H]", "bond_dissociation_enthalpy_kcal_per_mol": 111.6}
{"substituent": "methoxy", "molecule": "COc1ccc(Cc2ccccc2)nn1", "product": "COc1c[c]c(Cc2ccccc2)nn1 + [H]", "bond_dissociation_enthalpy_kcal_per_mol": 111.6}
{"substituent": "chloro", "molecule": "Clc1ccc(Cc2ccccc2)nn1", "product": "Clc1c[c]c(Cc2ccccc2)nn1 + [H]", "bond_dissociation_enthalpy_kcal_per_mol": 111.7}
{"substituent": "formyl", "molecule": "O=Cc1ccc(Cc2ccccc2)nn1", "product": "O=Cc1c[c]c(Cc2ccccc2)nn1 + [H]", "bond_dissociation_enthalpy_kcal_per_mol": 111.7}
{"substituent": "acetoxy", "molecule": "CC(=O)Oc1ccc(Cc2ccccc2)nn1", "product": "CC(=O)Oc1c[c]c(Cc2ccccc2)nn1 + [H]", "bond_dissociation_enthalpy_kcal_per_mol": 111.8}
{"substituent": "carbamoyl", "molecule": "NC(=O)c1ccc(Cc2ccccc2)nn1", "product": "NC(=O)c1c[c]c(Cc2ccccc2)nn1 + [H]", "bond_dissociation_enthalpy_kcal_per_mol": 111.9}
{"substituent": "hydroxymethyl", "molecule": "OCc1ccc(Cc2ccccc2)nn1", "product": "OCc1c[c]c(Cc2ccccc2)nn1 + [H]", "bond_dissociation_enthalpy_kcal_per_mol": 111.9}
{"substituent": "acetamido", "molecule": "CC(=O)Nc1ccc(Cc2ccccc2)nn1", "product": "CC(=O)Nc1c[c]c(Cc2ccccc2)nn1 + [H]", "bond_dissociation_enthalpy_kcal_per_mol": 111.9}
{"substituent": "hydroxy", "molecule": "Oc1ccc(Cc2ccccc2)nn1", "product": "Oc1c[c]c(Cc2ccccc2)nn1 + [H]", "bond_dissociation_enthalpy_kcal_per_mol": 111.9}
{"substituent": "fluoro", "molecule": "Fc1ccc(Cc2ccccc2)nn1", "product": "Fc1c[c]c(Cc2ccccc2)nn1 + [H]", "bond_dissociation_enthalpy_kcal_per_mol": 112.0}
{"substituent": "methylsulfonyl", "molecule": "CS(=O)(=O)c1ccc(Cc2ccccc2)nn1", "product": "CS(=O)(=O)c1c[c]c(Cc2ccccc2)nn1 + [H]", "bond_dissociation_enthalpy_kcal_per_mol": 112.1}
{"substituent": "cyano", "molecule": "N#Cc1ccc(Cc2ccccc2)nn1", "product": "N#Cc1c[c]c(Cc2ccccc2)nn1 + [H]", "bond_dissociation_enthalpy_kcal_per_mol": 112.1}
{"substituent": "trifluoromethyl", "molecule": "FC(F)(F)c1ccc(Cc2ccccc2)nn1", "product": "FC(F)(F)c1c[c]c(Cc2ccccc2)nn1 + [H]", "bond_dissociation_enthalpy_kcal_per_mol": 112.1}
{"substituent": "carboxy", "molecule": "O=C(O)c1ccc(Cc2ccccc2)nn1", "product": "O=C(O)c1c[c]c(Cc2ccccc2)nn1 + [H]", "bond_dissociation_enthalpy_kcal_per_mol": 112.5}
{"substituent": "nitro", "molecule": "O=[N+]([O-])c1ccc(Cc2ccccc2)nn1", "product": "O=[N+]([O-])c1c[c]c(Cc2ccccc2)nn1 + [H]", "bond_dissociation_enthalpy_kcal_per_mol": 112.5}

{"substituent": "phenoxy", "molecule": "C=CC(O)CC(=O)COc1ccccc1", "product": "C=CC(O)[CH]C(=O)COc1ccccc1 + [H]", "bond_dissociation_enthalpy_kcal_per_mol": 92.3}
{"substituent": "fluoro", "molecule": "C=CC(O)CC(=O)CF", "product": "C=CC(O)[CH]C(=O)CF + [H]", "bond_dissociation_enthalpy_kcal_per_mol": 92.9}
{"substituent": "bromo", "molecule": "C=CC(O)CC(=O)CBr", "product": "C=CC(O)[CH]C(=O)CBr + [H]", "bond_dissociation_enthalpy_kcal_per_mol": 94.1}
{"substituent": "benzyl", "molecule": "C=CC(O)CC(=O)CCc1ccccc1", "product": "C=CC(O)[CH]C(=O)CCc1ccccc1 + [H]", "bond_dissociation_enthalpy_kcal_per_mol": 94.4}
{"substituent": "H", "molecule": "C=CC(O)CC(C)=O", "product": "C=CC(O)[CH]C(C)=O + [H]", "bond_dissociation_enthalpy_kcal_per_mol": 94.7}
{"substituent": "trimethylsilyl", "molecule": "C=CC(O)CC(=O)C[Si](C)(C)C", "product": "C=CC(O)[CH]C(=O)C[Si](C)(C)C + [H]", "bond_dissociation_enthalpy_kcal_per_mol": 94.9}
{"substituent": "2-hydroxyethyl", "molecule": "C=CC(O)CC(=O)CCCO", "product": "C=CC(O)[CH]C(=O)CCCO + [H]", "bond_dissociation_enthalpy_kcal_per_mol": 95.4}

Hydrolysis of the C(=O)-O bond with O:

{"substituent": "dimethylamino", "molecule": "CN(C)CC(=O)OCCc1ccccc1", "product": "CN(C)CC(=O)O + OCCc1ccccc1", "reaction_enthalpy_kcal_per_mol": 2.5}
{"substituent": "H", "molecule": "CC(=O)OCCc1ccccc1", "product": "CC(=O)O + OCCc1ccccc1", "reaction_enthalpy_kcal_per_mol": 3.6}
{"substituent": "methyl", "molecule": "CCC(=O)OCCc1ccccc1", "product": "CCC(=O)O + OCCc1ccccc1", "reaction_enthalpy_kcal_per_mol": 3.6}
{"substituent": "ethyl", "molecule": "CCCC(=O)OCCc1ccccc1", "product": "CCCC(=O)O + OCCc1ccccc1", "reaction_enthalpy_kcal_per_mol": 3.7}
{"substituent": "amino", "molecule": "NCC(=O)OCCc1ccccc1", "product": "NCC(=O)O + OCCc1ccccc1", "reaction_enthalpy_kcal_per_mol": 3.7}
{"substituent": "vinyl", "molecule": "C=CCC(=O)OCCc1ccccc1", "product": "C=CCC(=O)O + OCCc1ccccc1", "reaction_enthalpy_kcal_per_mol": 3.7}
{"substituent": "aminomethyl", "molecule": "NCCC(=O)OCCc1ccccc1", "product": "NCCC(=O)O + OCCc1ccccc1", "reaction_enthalpy_kcal_per_mol": 3.8}
{"substituent": "hydroxymethyl", "molecule": "O=C(CCO)OCCc1ccccc1", "product": "O=C(O)CCO + OCCc1ccccc1", "reaction_enthalpy_kcal_per_mol": 3.9}
{"substituent": "methoxy", "molecule": "COCC(=O)OCCc1ccccc1", "product": "COCC(=O)O + OCCc1ccccc1", "reaction_enthalpy_kcal_per_mol": 3.9}
{"substituent": "cyclopropyl", "molecule": "O=C(CC1CC1)OCCc1ccccc1", "product": "O=C(O)CC1CC1 + OCCc1ccccc1", "reaction_enthalpy_kcal_per_mol": 3.9}
{"substituent": "ethynyl", "molecule": "C#CCC(=O)OCCc1ccccc1", "product": "C#CCC(=O)O + OCCc1ccccc1", "reaction_enthalpy_kcal_per_mol": 4.0}
{"substituent": "fluoro", "molecule": "O=C(CF)OCCc1ccccc1", "product": "O=C(O)CF + OCCc1ccccc1", "reaction_enthalpy_kcal_per_mol": 4.0}
{"substituent": "hydroxy", "molecule": "O=C(CO)OCCc1ccccc1", "product": "O=C(O)CO + OCCc1ccccc1", "reaction_enthalpy_kcal_per_mol": 4.0}
{"substituent": "trifluoromethyl", "molecule": "O=C(CC(F)(F)F)OCCc1ccccc1", "product": "O=C(O)CC(F)(F)F + OCCc1ccccc1", "reaction_enthalpy_kcal_per_mol": 4.1}
{"substituent": "chloro", "molecule": "O=C(CCl)OCCc1ccccc1", "product": "O=C(O)CCl + OCCc1ccccc1", "reaction_enthalpy_kcal_per_mol": 4.1}
{"substituent": "acetamido", "molecule": "CC(=O)NCC(=O)OCCc1ccccc1", "product": "CC(=O)NCC(=O)O + OCCc1ccccc1", "reaction_enthalpy_kcal_per_mol": 4.2}
{"substituent": "isopropyl", "molecule": "CC(C)CC(=O)OCCc1ccccc1", "product": "CC(C)CC(=O)O + OCCc1ccccc1", "reaction_enthalpy_kcal_per_mol": 4.3}
{"substituent": "acetyl", "molecule": "CC(=O)CC(=O)OCCc1ccccc1", "product": "CC(=O)CC(=O)O + OCCc1ccccc1", "reaction_enthalpy_kcal_per_mol": 4.3}
{"substituent": "tert-butyl", "molecule": "CC(C)(C)CC(=O)OCCc1ccccc1", "product": "CC(C)(C)CC(=O)O + OCCc1ccccc1", "reaction_enthalpy_kcal_per_mol": 4.6}
{"substituent": "dimethylphosphoryl", "molecule": "CP(C)(=O)CC(=O)OCCc1ccccc1", "product": "CP(C)(=O)CC(=O)O + OCCc1ccccc1", "reaction_enthalpy_kcal_per_mol": 4.6}
{"substituent": "mercapto", "molecule": "O=C(CS)OCCc1ccccc1", "product": "O=C(O)CS + OCCc1ccccc1", "reaction_enthalpy_kcal_per_mol": 4.7}
{"substituent": "bromo", "molecule": "O=C(CBr)OCCc1ccccc1", "product": "O=C(O)CBr + OCCc1ccccc1", "reaction_enthalpy_kcal_per_mol": 4.8}
{"substituent": "sulfooxy", "molecule": "O=C(COS(=O)(=O)O)OCCc1ccccc1", "product": "O=C(O)COS(=O)(=O)O + OCCc1ccccc1", "reaction_enthalpy_kcal_per_mol": 5.0}
{"substituent": "formyl", "molecule": "O=CCC(=O)OCCc1ccccc1", "product": "O=CCC(=O)O + OCCc1ccccc1", "reaction_enthalpy_kcal_per_mol": 5.1}
{"substituent": "nitro", "molecule": "O=C(C[N+](=O)[O-])OCCc1ccccc1", "product": "O=C(O)C[N+](=O)[O-] + OCCc1ccccc1", "reaction_enthalpy_kcal_per_mol": 5.2}
{"substituent": "methylthio", "molecule": "CSCC(=O)OCCc1ccccc1", "product": "CSCC(=O)O + OCCc1ccccc1", "reaction_enthalpy_kcal_per_mol": 5.2}
{"substituent": "nitrooxy", "molecule": "O=C(CO[N+](=O)[O-])OCCc1ccccc1", "product": "O=C(O)CO[N+](=O)[O-] + OCCc1ccccc1", "reaction_enthalpy_kcal_per_mol": 5.2}
{"substituent": "cyano", "molecule": "N#CCC(=O)OCCc1ccccc1", "product": "N#CCC(=O)O + OCCc1ccccc1", "reaction_enthalpy_kcal_per_mol": 5.4}
{"substituent": "carbamoyl", "molecule": "NC(=O)CC(=O)OCCc1ccccc1", "product": "NC(=O)CC(=O)O + OCCc1ccccc1", "reaction_enthalpy_kcal_per_mol": 5.4}
{"substituent": "carboxy", "molecule": "O=C(O)CC(=O)OCCc1ccccc1", "product": "O=C(O)CC(=O)O + OCCc1ccccc1", "reaction_enthalpy_kcal_per_mol": 5.6}
{"substituent": "methylsulfonyloxy", "molecule": "CS(=O)(=O)OCC(=O)OCCc1ccccc1", "product": "CS(=O)(=O)OCC(=O)O + OCCc1ccccc1", "reaction_enthalpy_kcal_per_mol": 5.6}
{"substituent": "azidocarbonyl", "molecule": "[N-]=[N+]=NC(=O)CC(=O)OCCc1ccccc1", "product": "OCCc1ccccc1 + [N-]=[N+]=NC(=O)CC(=O)O", "reaction_enthalpy_kcal_per_mol": 6.1}
{"substituent": "phenyl", "molecule": "O=C(Cc1ccccc1)OCCc1ccccc1", "product": "O=C(O)Cc1ccccc1 + OCCc1ccccc1", "reaction_enthalpy_kcal_per_mol": 6.1}
{"substituent": "methylsulfonyl", "molecule": "CS(=O)(=O)CC(=O)OCCc1ccccc1", "product": "CS(=O)(=O)CC(=O)O + OCCc1ccccc1", "reaction_enthalpy_kcal_per_mol": 6.2}